# Reaction energies (computed, isolated molecules, 298.15 K, from a machine-learned potential, ±0.7 kcal/mol)

reaction                                                                                           type                                             heat of reaction (kcal/mol)  ΔG (kcal/mol)
C#CCC(=N)c1ccc(C)cc1 + nitric acid, O[N+](=O)[O-] = C#CCC(=N)c1ccc(C)cc1[N+](=O)[O-] + water, O    nitration of the aromatic ring with nitric acid  -25.2                        -23.6
C#CCC(=N)c1ccc(C)cc1 + nitric acid, O[N+](=O)[O-] = C#CCC(=N)c1ccc(C)c([N+](=O)[O-])c1 + water, O  nitration of the aromatic ring with nitric acid  -28.7                        -26.4
C#CCCC(=N)NC(C)=O + hydrogen, [H][H] = C#CCCC(N)NC(C)=O                                            hydrogenation of the C=N bond                    -18.0                        -9.3
C#CCCC(=N)NC(C)=O + methane, C = acetylene, C#C + CCCC(=N)NC(C)=O                                  exchange of groups with methane                  7.9                          7.3